Tautomeric equilibria (calculated, gas phase, 298.15 K, ±2 kJ/mol)

tautomer A: tautomer B; ΔH (A to B) (kJ/mol); ΔG (A to B) (kJ/mol)
COC(O)=C1CCN(C(C)C)CC1: COC(=O)C1CCN(C(C)C)CC1; -116.6; -114.3
COC(O)=C1CCN(C(F)(F)F)CC1: COC(=O)C1CCN(C(F)(F)F)CC1; -114.5; -112.4